## Deprotonation enthalpies (calculated, gas phase, 298.15 K, ±2 kJ/mol)

### COC1CCCC(C(C)=O)C1

ion formed: atom; deprotonation enthalpy (kJ/mol)
- [CH2-]C(=O)C1CCCC(OC)C1: C; 1524
- COC1CCC[C-](C(C)=O)C1: C; 1525

### COC1CCCC(C=O)C1

- COC1CCC[C-](C=O)C1: C; 1506

### COC1CCCC(OC(C)=O)C1

- [CH2-]C(=O)OC1CCCC(OC)C1: C; 1546

### COC1CCCC(S)C1

- COC1CCCC([S-])C1: S; 1466

### COC1CCCC([N+](=O)[O-])C1

- COC1CCC[C-]([N+](=O)[O-])C1: C; 1484